Enthalpies of homolysis of O=P(O)(O)CC1CC1 (computed, isolated molecules, 298.15 K, from a machine-learned potential, ±1.9 kJ/mol):

bond,radicals formed,enthalpy of homolysis (kJ/mol)
O-P,O=[P](O)CC1CC1 + [OH] (hydroxyl radical),507.0
C-P,O=[P](O)O + [CH2]C1CC1,375.0
C-C,[CH2]P(=O)(O)O + [CH]1CC1,414.9
O-H,[O]P(=O)(O)CC1CC1 + [H] (hydrogen atom),480.6
C-H,O=P(O)(O)[CH]C1CC1 + [H] (hydrogen atom),402.9
C-H,O=P(O)(O)C[C]1CC1 + [H] (hydrogen atom),445.0
C-H,O=P(O)(O)CC1[CH]C1 + [H] (hydrogen atom),455.8